Molecules relaxed and distorted, computed positions (Å). Atoms in the order of the SMILES, hydrogens last

O[SiH2]CCc1ccccc1

32.4 kcal/mol higher:
22
positions
O 1.472 -1.870 0.152
Si 0.925 -1.779 1.625
C 0.602 0.099 2.241
C -0.573 0.756 1.438
C -0.552 0.689 -0.044
C 0.405 1.437 -0.737
C 0.414 1.369 -2.097
C -0.317 0.425 -2.842
C -1.195 -0.350 -2.126
C -1.286 -0.236 -0.748
H 0.978 -1.510 -0.585
H 1.838 -2.309 2.612
H -0.402 -2.315 1.861
H 1.549 0.683 1.879
H 0.464 0.172 3.195
H -1.549 0.326 1.846
H -0.685 1.790 1.815
H 0.896 2.238 -0.206
H 1.139 2.029 -2.694
H -0.241 0.209 -3.925
H -1.838 -1.068 -2.611
H -2.024 -0.826 -0.043

Relaxed:
22
positions
O 1.477 -1.874 0.158
Si 0.869 -1.678 1.669
C 0.615 0.115 2.140
C -0.603 0.789 1.483
C -0.553 0.695 -0.019
C 0.327 1.495 -0.749
C 0.444 1.354 -2.127
C -0.322 0.405 -2.798
C -1.209 -0.392 -2.084
C -1.324 -0.244 -0.704
H 0.972 -1.485 -0.560
H 1.861 -2.295 2.564
H -0.430 -2.376 1.819
H 1.525 0.665 1.884
H 0.519 0.169 3.228
H -1.518 0.312 1.839
H -0.654 1.837 1.783
H 0.932 2.230 -0.231
H 1.131 1.981 -2.677
H -0.232 0.293 -3.869
H -1.812 -1.127 -2.598
H -2.014 -0.869 -0.152

O=C(CCl)/N=C/Cl

Relaxed:
10
positions
O -0.916 0.131 -1.614
C -0.197 0.296 -0.663
C 1.293 0.498 -0.792
Cl 2.162 -0.704 0.189
N -0.675 0.424 0.659
C -1.315 -0.545 1.137
Cl -2.007 -0.465 2.704
H 1.580 0.373 -1.828
H 1.568 1.483 -0.425
H -1.493 -1.492 0.635

4.4 kcal/mol higher:
10
positions
O -0.941 0.103 -1.632
C -0.218 0.325 -0.664
C 1.254 0.472 -0.777
Cl 2.174 -0.720 0.178
N -0.702 0.418 0.617
C -1.306 -0.513 1.124
Cl -1.992 -0.490 2.691
H 1.606 0.350 -1.825
H 1.561 1.499 -0.413
H -1.472 -1.482 0.619